**Isomers of C13H16O, calculated (gas phase, 298.15 K, machine-learned potential, ±0.01 eV)**

isomer: relative enthalpy (eV)
OC/C=C/[C@@H]1C[C@@H]1Cc1ccccc1: 0.000
OC/C=C\[C@@H]1C[C@@H]1Cc1ccccc1: 0.076
OC/C=C\[C@@H]1C[C@H]1Cc1ccccc1: 0.012
OC/C=C/[C@@H]1C[C@H]1Cc1ccccc1: 0.055